Calculated tautomers (isolated molecules, 298.15 K, ±1.9 kJ/mol)

tautomer A: tautomer B; ΔH (A to B) (kJ/mol); ΔG (A to B) (kJ/mol)
- CC(O)=C1C(=O)NC1CCl: CC(=O)C1C(=O)NC1CCl; -31; -31
- C=C(O)C1C(O)=NC1CCl: CC(=O)C1C(=O)NC1CCl; -115; -120
- CC(=O)C1=C(O)NC1CCl: CC(=O)C1C(=O)NC1CCl; -86; -86
- CC(O)=C1C(O)=NC1CCl: CC(=O)C1C(=O)NC1CCl; -103; -105
- O=c1cc([SiH3])cc[nH]1: Oc1cc([SiH3])ccn1; -2; -2
- O=C(CF)CC=CC1CC1: O=C(C=CCC1CC1)CF; -11; -10
- OC(C=CCC1CC1)=CF: O=C(C=CCC1CC1)CF; -33; -35
- OC(=CF)CC=CC1CC1: O=C(C=CCC1CC1)CF; -45; -47
- OC(=CC=CC1CC1)CF: O=C(C=CCC1CC1)CF; -26; -30
- Nc1ccc(C2C=C(O)OC2)cc1: Nc1ccc(C2COC(=O)C2)cc1; -98; -96